Relaxed molecules, calculated positions (Å). Atoms in no particular order

23
C8H12O2S
H -2.606 -0.363 0.192
H -0.266 -2.286 0.563
H 1.182 3.593 -2.912
C -2.021 -1.233 -0.102
C 1.035 2.515 -2.909
O 1.748 -1.387 1.440
H -1.961 -0.775 2.611
H -0.521 -1.748 2.969
C 1.633 1.498 -0.518
C 1.365 1.956 -1.601
O -0.084 -0.250 0.792
H -0.652 -0.024 -1.596
H -1.988 -2.528 2.367
H -0.004 2.313 -3.163
H -2.676 -2.103 -0.089
S -1.470 -1.061 -1.818
H 1.665 2.083 -3.684
C -1.369 -1.634 2.297
H 1.677 1.621 1.578
C -0.885 -1.447 0.876
C 1.955 0.923 0.785
H 3.019 0.718 0.875
C 1.224 -0.379 1.045

Bonds of each atom but hydrogen, with their lengths:
C4: H1 1.089, H15 1.089, S16 1.810, C20 1.514
C5: H3 1.088, C10 1.460, H14 1.089, H17 1.088
O6: C23 1.203
C9: C10 1.206, C21 1.460
C10: C5 1.460, C9 1.206
O11: C20 1.443, C23 1.338
S16: C4 1.810, H12 1.339
C18: H7 1.089, H8 1.088, H13 1.090, C20 1.513
C20: H2 1.089, C4 1.514, O11 1.443, C18 1.513
C21: C9 1.460, H19 1.092, H22 1.087, C23 1.516
C23: O6 1.203, O11 1.338, C21 1.516

Double bond: O6=C23
Triple bond: C9#C10

SMILES: CC#CCC(=O)O[C@@H](C)CS

Atoms in the order of the SMILES: C5, C10, C9, C21, C23, O6, O11, C20, C18, C4, S16

---

29
C8H18N2O
H 1.788 1.036 0.153
N -0.222 -0.722 -0.480
C 1.607 2.478 -1.412
C -2.621 -0.807 1.197
C 0.023 0.618 -0.987
C -1.179 -0.282 3.025
H -2.711 -1.864 1.494
H 1.320 2.529 -2.463
H -0.232 0.178 3.304
C -0.242 -0.932 0.942
H -3.423 -0.246 1.673
H -2.749 -0.739 0.118
H -0.605 1.309 -0.422
H -0.682 -2.687 -0.810
H 0.683 -0.559 1.385
H -1.985 0.276 3.498
H 2.321 -0.915 -1.313
C -0.483 -1.742 -1.337
O -0.501 -1.658 -2.549
C 1.485 1.049 -0.899
H 0.964 3.159 -0.852
C 2.391 0.108 -1.682
H -0.296 0.621 -2.029
H 2.633 2.836 -1.328
H -1.196 -1.309 3.420
N -1.343 -0.238 1.584
H -0.284 -2.019 1.116
H 3.431 0.424 -1.607
H 2.107 0.098 -2.735

Bonds of each atom but hydrogen, with their lengths:
N2: C5 1.454, C10 1.438, C18 1.358
C3: H8 1.091, C20 1.523, H21 1.091, H24 1.090
C4: H7 1.102, H11 1.088, H12 1.089, N26 1.451
C5: N2 1.454, H13 1.091, C20 1.527, H23 1.090
C6: H9 1.089, H16 1.088, H25 1.100, N26 1.451
C10: N2 1.438, H15 1.091, N26 1.451, H27 1.102
C18: N2 1.358, H14 1.100, O19 1.215
O19: C18 1.215
C20: H1 1.095, C3 1.523, C5 1.527, C22 1.523
C22: H17 1.090, C20 1.523, H28 1.090, H29 1.091
N26: C4 1.451, C6 1.451, C10 1.451

Double bond: C18=O19

SMILES: CC(C)CN(C=O)CN(C)C

Atoms in the order of the SMILES: C3, C20, C22, C5, N2, C18, O19, C10, N26, C4, C6

---

24
C8H13NO2
C 1.428 1.450 1.648
N -1.877 -2.112 -1.668
C 2.372 2.236 1.132
C -0.550 -1.571 0.288
C -1.904 -1.752 -0.358
H 0.246 -1.930 -0.361
H -1.680 0.808 -0.760
H 2.998 1.894 0.319
O 0.854 -0.238 -2.055
O -2.945 -1.558 0.244
C 0.144 0.699 -1.771
H 1.270 -0.642 1.990
H 2.551 3.231 1.515
H -0.996 0.151 1.457
H 1.834 -0.211 0.381
C -0.304 -0.099 0.650
H -0.001 1.517 -2.501
H 0.817 1.823 2.465
H -1.012 -2.172 -2.171
H -0.464 1.899 -0.165
C -0.619 0.868 -0.490
H -2.747 -2.195 -2.160
H -0.546 -2.162 1.204
C 1.130 0.064 1.168

Bonds of each atom but hydrogen, with their lengths:
C1: C3 1.332, H18 1.086, C24 1.497
N2: C5 1.359, H19 1.002, H22 1.003
C3: C1 1.332, H8 1.082, H13 1.081
C4: C5 1.511, H6 1.088, C16 1.536, H23 1.090
C5: N2 1.359, C4 1.511, O10 1.218
O9: C11 1.209
O10: C5 1.218
C11: O9 1.209, H17 1.106, C21 1.501
C16: C4 1.536, H14 1.092, C21 1.528, C24 1.533
C21: H7 1.096, C11 1.501, C16 1.528, H20 1.092
C24: C1 1.497, H12 1.093, H15 1.091, C16 1.533

Double bonds: C1=C3, C5=O10, O9=C11

SMILES: C=CC[C@@H](CC=O)CC(N)=O

Atoms in the order of the SMILES: C3, C1, C24, C16, C21, C11, O9, C4, C5, N2, O10

---

16
C4H9ClN2
H 1.819 -0.672 -1.003
C 0.606 1.486 -0.867
H 1.476 -2.818 -0.251
H -1.907 -0.924 0.151
H -0.526 -0.081 1.853
Cl -0.245 -2.612 1.361
H 0.434 2.450 -0.392
H -2.143 0.566 -0.495
C 0.870 -2.035 0.168
C -0.696 0.502 0.956
N 0.510 0.439 0.134
H -0.804 1.545 1.248
H -0.116 1.366 -1.684
C 1.055 -0.770 -0.240
H 1.605 1.493 -1.298
N -1.937 0.065 0.358

Bonds of each atom but hydrogen, with their lengths:
C2: H7 1.088, N11 1.452, H13 1.097, H15 1.088
Cl6: C9 1.732
C9: H3 1.075, Cl6 1.732, C14 1.342
C10: H5 1.083, N11 1.461, H12 1.088, N16 1.445
N11: C2 1.452, C10 1.461, C14 1.378
C14: H1 1.084, C9 1.342, N11 1.378
N16: H4 1.011, H8 1.010, C10 1.445

Double bond: C9=C14

SMILES: CN(/C=C\Cl)CN

Atoms in the order of the SMILES: C2, N11, C14, C9, Cl6, C10, N16

---

20
C5H10O4S
O -1.266 1.724 -1.415
H 0.622 -1.310 2.962
C -0.421 -1.533 3.170
H -1.287 0.455 1.380
C -0.992 -0.388 0.762
H -0.481 -2.408 3.812
H -1.602 -0.405 -0.139
C -0.134 1.847 -1.787
H 1.796 0.949 -1.794
O 0.354 -0.539 -1.862
C 0.808 0.738 -2.209
H -0.890 -0.690 3.671
H 1.917 -0.908 -0.579
H 0.882 0.783 -3.296
S -1.297 -1.925 1.645
O 0.377 -0.177 0.445
C 0.829 -0.969 -0.611
H -0.178 3.713 -1.708
H 0.489 -1.998 -0.506
O 0.475 3.041 -1.939

Bonds of each atom but hydrogen, with their lengths:
O1: C8 1.198
C3: H2 1.087, H6 1.087, H12 1.087, S15 1.802
C5: H4 1.086, H7 1.088, S15 1.799, O16 1.421
C8: O1 1.198, C11 1.515, O20 1.349
O10: C11 1.399, C17 1.406
C11: C8 1.515, H9 1.092, O10 1.399, H14 1.090
S15: C3 1.802, C5 1.799
O16: C5 1.421, C17 1.395
C17: O10 1.406, H13 1.090, O16 1.395, H19 1.089
O20: C8 1.349, H18 0.965

Double bond: O1=C8

SMILES: CSCOCOCC(=O)O

Atoms in the order of the SMILES: C3, S15, C5, O16, C17, O10, C11, C8, O1, O20

---

21
C4H10F3O2PSi
H 0.117 -1.935 1.351
H -0.176 -0.230 1.724
O 2.265 1.324 1.049
H -1.336 -3.191 -0.840
C -2.064 0.504 -0.522
H -2.513 -2.246 -1.751
H -2.989 0.519 -1.097
H -2.118 1.294 0.226
C -1.598 -2.183 -1.162
H -1.224 0.699 -1.189
P -1.909 -1.125 0.303
F 2.203 3.491 1.261
C 1.590 2.431 0.756
O 0.751 -0.604 -0.102
H 3.002 -0.998 1.084
F 1.466 2.618 -0.564
H 2.895 0.094 -1.115
H -0.798 -1.782 -1.783
F 0.353 2.400 1.263
Si 2.261 -0.105 0.187
C -0.179 -0.974 0.923

Bonds of each atom but hydrogen, with their lengths:
O3: C13 1.329, Si20 1.669
C5: H7 1.089, H8 1.089, H10 1.090, P11 1.833
C9: H4 1.090, H6 1.090, P11 1.834, H18 1.089
P11: C5 1.833, C9 1.834, C21 1.844
F12: C13 1.325
C13: O3 1.329, F12 1.325, F16 1.339, F19 1.337
O14: Si20 1.616, C21 1.433
F16: C13 1.339
F19: C13 1.337
Si20: O3 1.669, O14 1.616, H15 1.467, H17 1.462
C21: H1 1.093, H2 1.093, P11 1.844, O14 1.433

SMILES: CP(C)CO[SiH2]OC(F)(F)F

Atoms in the order of the SMILES: C9, P11, C5, C21, O14, Si20, O3, C13, F16, F12, F19